## Length of the C-C bond by substituent, computed (gas phase)

{"substituent": "bromo", "molecule": "CC(=O)NCC(=O)OCBr", "length_of_the_c_c_bond_angstrom": 1.501}
{"substituent": "fluoromethyl", "molecule": "CC(=O)NCC(=O)OCCF", "length_of_the_c_c_bond_angstrom": 1.504}
{"substituent": "benzyl", "molecule": "CC(=O)NCC(=O)OCCc1ccccc1", "length_of_the_c_c_bond_angstrom": 1.505}
{"substituent": "amino", "molecule": "CC(=O)NCC(=O)OCN", "length_of_the_c_c_bond_angstrom": 1.507}
{"substituent": "carbamoyl", "molecule": "CC(=O)NCC(=O)OCC(N)=O", "length_of_the_c_c_bond_angstrom": 1.519}